Tautomeric equilibria, calculated (gas phase, 298.15 K, ±0.7 kcal/mol)

tautomer A,tautomer B,ΔH (A to B) (kcal/mol),ΔG (A to B) (kcal/mol)
CC(C)(C)CC(=O)Nc1cccc(C(=O)O)c1,CC(C)(C)C=C(O)Nc1cccc(C(=O)O)c1,25.6,25.5
CC(C)(C)CC(=O)Nc1cccc(C(=O)O)c1,CC(C)(C)CC(O)=Nc1cccc(C(=O)O)c1,10.7,11.0